# Geometry (calculated, gas phase, Å, at the energy minimum)

28
C9H16N2O
H -2.68 0.24 -2.14
C 0.64 1.14 -2.11
H 2.44 -0.27 0.02
H 1.29 -2.84 1.77
H -1.98 1.84 -1.87
H 1.54 1.70 -0.26
O -0.81 -0.35 2.39
H 0.48 2.21 -2.27
H 2.01 -1.34 2.39
H -0.64 2.06 0.46
H 1.54 0.85 -2.65
H -0.83 -2.37 2.79
H 0.16 -1.40 3.90
C -0.12 -1.54 2.86
C 0.87 0.92 -0.62
C -1.79 0.76 -1.78
H -0.76 0.63 -3.67
C -0.58 0.39 -2.62
N 1.50 -0.42 -0.32
H -0.42 -0.69 -2.54
C 0.05 0.20 1.42
H -0.16 -1.53 0.26
H 0.85 0.78 1.91
C -0.43 1.01 0.23
C 0.66 -0.99 0.73
C 1.12 -1.78 1.94
H -2.38 0.43 0.16
N -1.55 0.34 -0.41
SMILES: C1CN[C@H]2[C@H]3OCC[C@@H]3N[C@H]2C1